## Conformers (calculated, gas phase, atoms numbered as in the SMILES, hydrogens last, machine-learned potential, ±0.1 kcal/mol)

### N#CCC(=O)OCC1CC1

| conformer | shape | energy above the lowest (kcal/mol) |
| --- | --- | --- |
| 1 | C2-C3-C4-O5 -143°; C3-C4-O6-C7 -179°; C4-O6-C7-C8 93°; O6-C7-C8-C9 -155° | 0.00 |
| 2 | C2-C3-C4-O5 154°; C3-C4-O6-C7 -177°; C4-O6-C7-C8 94°; O6-C7-C8-C9 -155° | 0.04 |
| 3 | C2-C3-C4-O5 -5°; C3-C4-O6-C7 177°; C4-O6-C7-C8 -93°; O6-C7-C8-C9 85° | 0.12 |
| 4 | C2-C3-C4-O5 -7°; C3-C4-O6-C7 178°; C4-O6-C7-C8 -78°; O6-C7-C8-C9 -145° | 0.23 |
| 5 | C2-C3-C4-O5 0°; C3-C4-O6-C7 179°; C4-O6-C7-C8 180°; O6-C7-C8-C9 -151° | 0.47 |

### N#CCC(=O)OCCN

| conformer | shape | energy above the lowest (kcal/mol) |
| --- | --- | --- |
| 1 | C2-C3-C4-O5 -161°; C3-C4-O6-C7 -179°; C4-O6-C7-C8 177°; O6-C7-C8-N9 -63°; C7-C8-N9-H16 -176° | 0.00 |
| 2 | C2-C3-C4-O5 -9°; C3-C4-O6-C7 169°; C4-O6-C7-C8 -93°; O6-C7-C8-N9 56°; C7-C8-N9-H16 -179° | 0.77 |
| 3 | C2-C3-C4-O5 -3°; C3-C4-O6-C7 178°; C4-O6-C7-C8 -178°; O6-C7-C8-N9 64°; C7-C8-N9-H16 -67° | 0.99 |
| 4 | C2-C3-C4-O5 1°; C3-C4-O6-C7 -180°; C4-O6-C7-C8 -179°; O6-C7-C8-N9 63°; C7-C8-N9-H16 -58° | 1.25 |